**Vibrations, calculated (isolated molecules, harmonic)**

O=C(C[N+](=O)[O-])/N=C\c1ccc([N+](=O)[O-])cc1, C9H7N3O5

Harmonic vibrations (cm^-1): 16, 24, 42, 48, 54, 84, 114, 153, 174, 239, 274, 326, 345, 411, 416, 444, 476, 513, 532, 603, 612, 635, 670, 702, 721, 758, 794, 808, 842, 853, 873, 880, 959, 980, 996, 1007, 1012, 1033, 1128, 1132, 1195, 1206, 1223, 1242, 1326, 1329, 1349, 1385, 1409, 1416, 1452, 1464, 1535, 1590, 1614, 1649, 1654, 1731, 1760, 3114, 3116, 3189, 3191, 3226, 3239, 3240
Zero-point energy: 433.8 kJ/mol
Entropy at 298.15 K (vibrations below 60 cm^-1 counted as 60): 521.4 J/(mol K)
Rotational constants (GHz): 0.980, 0.240, 0.231

CC(=O)/C=C/OCC(C)C, C8H14O2

Harmonic vibrations (cm^-1): 47, 51, 91, 131, 142, 162, 204, 220, 229, 257, 339, 358, 418, 439, 477, 532, 584, 635, 843, 848, 862, 931, 937, 966, 986, 996, 1013, 1026, 1047, 1168, 1195, 1212, 1246, 1278, 1288, 1318, 1337, 1369, 1383, 1400, 1410, 1420, 1434, 1481, 1492, 1495, 1499, 1512, 1516, 1522, 1675, 1727, 3009, 3032, 3032, 3041, 3047, 3066, 3103, 3108, 3119, 3120, 3131, 3164, 3204, 3217
Zero-point energy: 547.5 kJ/mol
Entropy at 298.15 K (vibrations below 60 cm^-1 counted as 60): 450.7 J/(mol K)
Rotational constants (GHz): 3.469, 0.473, 0.434

CC(=O)/C=C\OCC(C)C, C8H14O2

Harmonic vibrations (cm^-1): 36, 43, 60, 99, 157, 182, 216, 239, 258, 311, 325, 342, 386, 425, 509, 518, 610, 749, 798, 802, 837, 910, 935, 962, 968, 975, 986, 1049, 1060, 1132, 1162, 1204, 1211, 1268, 1282, 1327, 1346, 1379, 1398, 1409, 1412, 1427, 1447, 1467, 1481, 1494, 1497, 1510, 1513, 1519, 1684, 1723, 3021, 3026, 3032, 3035, 3052, 3100, 3104, 3110, 3120, 3125, 3127, 3138, 3164, 3208
Zero-point energy: 546.7 kJ/mol
Entropy at 298.15 K (vibrations below 60 cm^-1 counted as 60): 451.1 J/(mol K)
Rotational constants (GHz): 3.108, 0.567, 0.532

Cc1nccc(NS(=O)(=O)c2cnncn2)c1Oc1ccno1, C12H10N6O4S

Harmonic vibrations (cm^-1): 18, 25, 37, 45, 70, 91, 99, 117, 125, 135, 172, 218, 225, 256, 278, 289, 304, 329, 340, 358, 385, 399, 475, 515, 529, 554, 570, 575, 594, 628, 634, 659, 672, 688, 703, 766, 778, 788, 791, 802, 852, 864, 895, 903, 920, 924, 934, 978, 990, 996, 1002, 1021, 1048, 1051, 1064, 1065, 1107, 1130, 1171, 1194, 1226, 1230, 1263, 1272, 1296, 1317, 1326, 1337, 1377, 1387, 1411, 1447, 1468, 1482, 1486, 1497, 1521, 1533, 1546, 1586, 1624, 1648, 1654, 3050, 3120, 3160, 3185, 3217, 3223, 3238, 3249, 3300, 3558
Zero-point energy: 606.4 kJ/mol
Entropy at 298.15 K (vibrations below 60 cm^-1 counted as 60): 599.7 J/(mol K)
Rotational constants (GHz): 0.328, 0.243, 0.194

COc1sccc1NS(=O)(=O)C1CCCCC1, C11H17NO3S2

Harmonic vibrations (cm^-1): 13, 30, 36, 53, 102, 108, 136, 171, 195, 212, 231, 247, 261, 281, 311, 323, 362, 401, 438, 446, 466, 493, 495, 536, 550, 577, 618, 634, 700, 713, 743, 776, 806, 836, 846, 868, 886, 908, 912, 916, 944, 1019, 1030, 1054, 1071, 1071, 1099, 1117, 1124, 1162, 1181, 1189, 1202, 1212, 1247, 1262, 1285, 1291, 1306, 1311, 1336, 1363, 1369, 1378, 1386, 1390, 1399, 1422, 1450, 1476, 1490, 1492, 1498, 1501, 1502, 1511, 1514, 1516, 1636, 3020, 3022, 3027, 3029, 3033, 3040, 3046, 3079, 3081, 3085, 3096, 3103, 3108, 3167, 3242, 3264, 3563
Zero-point energy: 732.4 kJ/mol
Entropy at 298.15 K (vibrations below 60 cm^-1 counted as 60): 550.6 J/(mol K)
Rotational constants (GHz): 0.559, 0.277, 0.240

CCOc1nccc2ccncc12, C10H10N2O

Harmonic vibrations (cm^-1): 61, 98, 127, 135, 182, 253, 278, 300, 340, 412, 468, 469, 514, 535, 599, 677, 710, 782, 793, 812, 817, 825, 862, 883, 943, 962, 984, 1001, 1041, 1069, 1097, 1145, 1149, 1183, 1187, 1242, 1283, 1303, 1319, 1332, 1382, 1419, 1426, 1437, 1460, 1471, 1495, 1507, 1527, 1534, 1602, 1636, 1673, 3052, 3066, 3109, 3134, 3141, 3181, 3186, 3191, 3200, 3208
Zero-point energy: 485.7 kJ/mol
Entropy at 298.15 K (vibrations below 60 cm^-1 counted as 60): 425.2 J/(mol K)
Rotational constants (GHz): 1.473, 0.603, 0.430